Conformers (calculated, gas phase, atoms numbered as in the SMILES, hydrogens last, ±0.1 kcal/mol)

C#CC[C@H](C=C)C[C@@H](C=C)[C@@H]1CO1

conformer: shape | ΔE (kcal/mol)
- 1: C2-C3-C4-C5 73°; C3-C4-C5-C6 -123°; C3-C4-C7-C8 -56°; C4-C7-C8-C9 -179°; C7-C8-C9-C10 -118° | 0.00
- 2: C2-C3-C4-C5 63°; C3-C4-C5-C6 121°; C3-C4-C7-C8 -172°; C4-C7-C8-C9 63°; C7-C8-C9-C10 -134° | 0.60
- 3: C2-C3-C4-C5 -64°; C3-C4-C5-C6 118°; C3-C4-C7-C8 -176°; C4-C7-C8-C9 69°; C7-C8-C9-C10 15° | 0.64
- 4: C2-C3-C4-C5 62°; C3-C4-C5-C6 117°; C3-C4-C7-C8 -178°; C4-C7-C8-C9 62°; C7-C8-C9-C10 122° | 0.74
- 5: C2-C3-C4-C5 -56°; C3-C4-C5-C6 -122°; C3-C4-C7-C8 -61°; C4-C7-C8-C9 -176°; C7-C8-C9-C10 -119° | 1.07

C#CN1CCCCCCC1

- 1: differs in other angles | 0.00
- 2: differs in other angles | 0.36
- 3: differs in other angles | 0.45
- 4: differs in other angles | 0.93
- 5: differs in other angles | 1.99

COC(=O)c1ccc(-c2ccccc2)cn1

- 1: C1-O2-C3-O4 0°; O2-C3-C5-C6 -177°; C7-C8-C9-C10 141° | 0.00
- 2: C1-O2-C3-O4 165°; O2-C3-C5-C6 146°; C7-C8-C9-C10 -40° | 7.39

C=CC#C[C@H]1CCC[C@@H]1C(=O)Nc1ccccc1CO

- 1: C8-C9-C10-O11 -33°; C9-C10-N12-C13 168°; C10-N12-C13-C14 -5°; C17-C18-C19-O20 -130°; C18-C19-O20-H39 56°; hydrogen bond N12-H···O20 1.97 Å | 0.00
- 2: C8-C9-C10-O11 -22°; C9-C10-N12-C13 175°; C10-N12-C13-C14 26°; C17-C18-C19-O20 122°; C18-C19-O20-H39 -54°; hydrogen bond N12-H···O20 2.10 Å | 0.02
- 3: C8-C9-C10-O11 -75°; C9-C10-N12-C13 -178°; C10-N12-C13-C14 -18°; C17-C18-C19-O20 -124°; C18-C19-O20-H39 58°; hydrogen bond N12-H···O20 2.04 Å | 2.82
- 4: C8-C9-C10-O11 -94°; C9-C10-N12-C13 -176°; C10-N12-C13-C14 -24°; C17-C18-C19-O20 -124°; C18-C19-O20-H39 58°; hydrogen bond N12-H···O20 2.04 Å | 2.86

COc1cc(Cc2ccn[nH]2)c(CNc2ncncn2)cc1Cl

- 1: C1-O2-C3-C4 -3°; C4-C5-C6-C7 100°; C5-C6-C7-C8 -69°; C5-C12-C13-N14 -75°; C12-C13-N14-C15 132°; hydrogen bond N11-H···N16 2.06 Å | 0.00
- 2: C1-O2-C3-C4 0°; C4-C5-C6-C7 -111°; C5-C6-C7-C8 30°; C5-C12-C13-N14 -96°; C12-C13-N14-C15 -88° | 2.39
- 3: C1-O2-C3-C4 -1°; C4-C5-C6-C7 -111°; C5-C6-C7-C8 -153°; C5-C12-C13-N14 121°; C12-C13-N14-C15 -74° | 2.56
- 4: C1-O2-C3-C4 -1°; C4-C5-C6-C7 -113°; C5-C6-C7-C8 -149°; C5-C12-C13-N14 166°; C12-C13-N14-C15 -78° | 2.80
- 5: C1-O2-C3-C4 -1°; C4-C5-C6-C7 -113°; C5-C6-C7-C8 -136°; C5-C12-C13-N14 -98°; C12-C13-N14-C15 -175° | 2.88

FC(F)(F)CC(=S)OCc1ccccc1

- 1: F1-C2-C5-C6 -62°; C2-C5-C6-S7 -100°; C5-C6-O8-C9 -174°; C6-O8-C9-C10 78°; O8-C9-C10-C11 -131° | 0.00
- 2: F1-C2-C5-C6 -60°; C2-C5-C6-S7 -100°; C5-C6-O8-C9 -176°; C6-O8-C9-C10 175°; O8-C9-C10-C11 -51° | 0.02
- 3: F1-C2-C5-C6 64°; C2-C5-C6-S7 -94°; C5-C6-O8-C9 -177°; C6-O8-C9-C10 178°; O8-C9-C10-C11 109° | 0.04
- 4: F1-C2-C5-C6 -180°; C2-C5-C6-S7 -99°; C5-C6-O8-C9 -179°; C6-O8-C9-C10 -179°; O8-C9-C10-C11 -105° | 0.25
- 5: F1-C2-C5-C6 64°; C2-C5-C6-S7 105°; C5-C6-O8-C9 -178°; C6-O8-C9-C10 84°; O8-C9-C10-C11 -120° | 0.42